Geometry and vibrations, computed (gas phase, Å, at the energy minimum)

N#CCC(O)(O)CB(O)O, C4H8BNO4

Vibrational wavenumbers, cm⁻¹: 57, 64, 94, 136, 188, 295, 304, 326, 352, 366, 406, 429, 457, 467, 520, 589, 618, 671, 746, 800, 821, 864, 915, 959, 1029, 1037, 1104, 1110, 1118, 1204, 1235, 1291, 1322, 1359, 1405, 1439, 1456, 1461, 1471, 2300, 3029, 3082, 3108, 3140, 3758, 3774, 3824, 3850
Zero-point energy: 361.0 kJ/mol
Entropy at 298.15 K (vibrations below 60 cm^-1 counted as 60): 424.0 J/(mol K)
Rotational constants (GHz): 2.359, 0.784, 0.725

18
N#CCC(O)(O)CB(O)O
N -0.9103 -1.3693 3.3484
C -0.2712 -1.1554 2.4092
C 0.4639 -0.8192 1.1926
C -0.4997 -0.6354 0.0131
O -1.5128 0.3003 0.3365
O -1.0638 -1.9004 -0.1947
C 0.2194 -0.0986 -1.2102
B 0.7988 1.3729 -1.0894
O 0.2213 2.3366 -0.3268
O 1.9206 1.6685 -1.7996
H 1.1713 -1.6117 0.9586
H 1.0119 0.1060 1.3644
H -2.0062 -0.0464 1.0891
H -1.6388 -1.8443 -0.9627
H -0.5015 -0.0983 -2.0348
H 1.0070 -0.7978 -1.4893
H -0.5768 2.0011 0.0984
H 2.1668 2.5914 -1.7029

C=C[C@H](O)OC#N, C4H5NO2

Vibrational wavenumbers, cm⁻¹: 69, 83, 167, 288, 380, 430, 455, 530, 569, 636, 753, 839, 957, 975, 1017, 1045, 1088, 1189, 1313, 1333, 1368, 1446, 1465, 1696, 2295, 3144, 3161, 3191, 3256, 3773
Zero-point energy: 232.7 kJ/mol
Entropy at 298.15 K (vibrations below 60 cm^-1 counted as 60): 352.3 J/(mol K)
Rotational constants (GHz): 4.261, 2.092, 1.855

12
C=C[C@H](O)OC#N
C 0.1403 -1.2891 -1.2224
C -0.4966 -0.8294 -0.1494
C -0.7521 0.6247 0.0930
O -0.0426 1.4850 -0.6974
O -0.4939 0.8988 1.5305
C 0.7561 0.7929 1.8298
N 1.8874 0.7071 2.0772
H 0.3035 -2.3474 -1.3567
H 0.4998 -0.6259 -1.9965
H -0.8772 -1.5009 0.6086
H -1.8016 0.8880 0.0107
H 0.8769 1.1963 -0.7274